Reaction energies (computed, isolated molecules, 298.15 K, from a machine-learned potential, ±0.6 kcal/mol)

reaction,type,reaction enthalpy (kcal/mol),Gibbs energy of reaction (kcal/mol)
CC=[N+]=[N-] + COC(C)=O (methyl acetate) = CC(=O)OCC=[N+]=[N-] + C (methane),reverse of the exchange of groups with methane,-6.2,-3.1